# Tautomers, computed (gas phase, 298.15 K, ±0.5 kcal/mol)

tautomer A: tautomer B, ΔH (A to B) (kcal/mol), ΔG (A to B) (kcal/mol), B at equilibrium (%)
COCC(=O)NCS(C)(=O)=O: COC=C(O)NCS(C)(=O)=O, 25.2, 24.9, <1
COCC(=O)NCS(C)(=O)=O: COCC(O)=NCS(C)(=O)=O, 14.6, 14.9, <1
C=CC(C)CC(=O)OC: C=CC(C)C=C(O)OC, 25.9, 26.1, <1
OCc1ccc2ccc(S)cc2n1: OCc1ccc2c(n1)CC(=S)C=C2, 16.8, 16.7, <1
OCc1ccc2ccc(S)cc2n1: OCc1ccc2ccc(=S)cc-2[nH]1, 17.6, 17.8, <1